A relaxed molecule: calculated positions (pm); atoms in no particular order

21
C8H11NO
C -193.6 -103.4 225.1
C 78.8 -29.7 -9.1
H -289.4 -96.7 270.5
O 51.7 -359.1 9.9
H 80.2 238.6 48.9
H 106.3 167.7 -197.3
H -39.1 157.6 151.3
C -84.9 -112.2 173.9
C -18.2 191.2 49.9
C -22.3 75.6 -49.2
H -121.3 29.4 -46.7
C 6.3 124.2 -190.9
H 124.2 -130.4 184.7
C 57.8 -239.5 6.2
H -0.8 43.0 -263.1
H 116.5 -165.1 -187.0
H -91.8 267.0 23.5
C 44.7 -125.0 110.5
H 177.5 16.0 2.7
H -65.2 200.9 -220.3
N 82.8 -149.7 -93.5

Bonds of each atom but hydrogen, with their lengths:
C1: H3 106.2, C8 120.5
C2: C10 151.4, C18 156.7, H19 109.4, N21 146.8
O4: C14 119.8
C8: C1 120.5, C18 144.8
C9: H5 109.2, H7 108.8, C10 152.3, H17 108.9
C10: C2 151.4, C9 152.3, H11 109.3, C12 152.5
C12: H6 109.2, C10 152.5, H15 108.9, H20 108.9
C14: O4 119.8, C18 155.4, N21 136.5
C18: C2 156.7, C8 144.8, H13 108.9, C14 155.4
N21: C2 146.8, C14 136.5, H16 100.6

Double bond: O4=C14
Triple bond: C1#C8

SMILES: C#C[C@H]1C(=O)N[C@H]1C(C)C

Atoms in the order of the SMILES: C1, C8, C18, C14, O4, N21, C2, C10, C12, C9